## Bond dissociation enthalpies (calculated, isolated molecules, 298.15 K, some bonds left out, machine-learned potential, ±3 kJ/mol)

### CC(=O)NCNC(=O)c1cccc(C(C)(C)C)c1

bond	radicals formed	bond dissociation enthalpy (kJ/mol)
C-C	[CH3] + CC(C)(C)c1cccc(C(=O)NCN[C]=O)c1	374.2
C-N	C[C]=O + CC(C)(C)c1cccc(C(=O)NC[NH])c1	414.9
C-N	CC([NH])=O + [CH2]NC(=O)c1cccc(C(C)(C)C)c1	391.2
C-N	[CH2]NC(C)=O + CC(C)(C)c1cccc(C([NH])=O)c1	388.1
C-N	CC(=O)NC[NH] + CC(C)(C)c1cccc([C]=O)c1	414.8
C-C	CC(=O)NCN[C]=O + CC(C)(C)c1c[c]ccc1	429.8
C-C	CC(=O)NCNC(=O)c1c[c]ccc1 + C[C](C)C	414.2
C-C	C[C](C)c1cccc(C(=O)NCNC(C)=O)c1 + [CH3]	318.2
C-H	[CH2]C(=O)NCNC(=O)c1cccc(C(C)(C)C)c1 + [H]	411.2
N-H	CC(=O)[N]CNC(=O)c1cccc(C(C)(C)C)c1 + [H]	459.8
C-H	CC(=O)N[CH]NC(=O)c1cccc(C(C)(C)C)c1 + [H]	381.8
N-H	CC(=O)NC[N]C(=O)c1cccc(C(C)(C)C)c1 + [H]	457.1
C-H	CC(=O)NCNC(=O)c1[c]ccc(C(C)(C)C)c1 + [H]	467.1
C-H	CC(=O)NCNC(=O)c1c[c]cc(C(C)(C)C)c1 + [H]	471.1
C-H	CC(=O)NCNC(=O)c1cc[c]c(C(C)(C)C)c1 + [H]	466.6
C-H	[CH2]C(C)(C)c1cccc(C(=O)NCNC(C)=O)c1 + [H]	428.4
C-H	CC(=O)NCNC(=O)c1[c]c(C(C)(C)C)ccc1 + [H]	474.4

### CC(=O)NCNC(=O)c1cccc(C(C)C)c1

bond	radicals formed	bond dissociation enthalpy (kJ/mol)
C-C	[CH3] + CC(C)c1cccc(C(=O)NCN[C]=O)c1	374.2
C-N	C[C]=O + CC(C)c1cccc(C(=O)NC[NH])c1	414.9
C-N	CC([NH])=O + [CH2]NC(=O)c1cccc(C(C)C)c1	390.8
C-N	[CH2]NC(C)=O + CC(C)c1cccc(C([NH])=O)c1	387.8
C-N	CC(=O)NC[NH] + CC(C)c1cccc([C]=O)c1	414.2
C-C	CC(=O)NCN[C]=O + CC(C)c1c[c]ccc1	429.0
C-C	CC(=O)NCNC(=O)c1c[c]ccc1 + C[CH]C	423.5
C-C	C[CH]c1cccc(C(=O)NCNC(C)=O)c1 + [CH3]	320.9
C-H	[CH2]C(=O)NCNC(=O)c1cccc(C(C)C)c1 + [H]	410.5
N-H	CC(=O)[N]CNC(=O)c1cccc(C(C)C)c1 + [H]	459.9
C-H	CC(=O)N[CH]NC(=O)c1cccc(C(C)C)c1 + [H]	381.1
N-H	CC(=O)NC[N]C(=O)c1cccc(C(C)C)c1 + [H]	456.3
C-H	CC(=O)NCNC(=O)c1[c]ccc(C(C)C)c1 + [H]	466.8
C-H	CC(=O)NCNC(=O)c1c[c]cc(C(C)C)c1 + [H]	471.1
C-H	CC(=O)NCNC(=O)c1cc[c]c(C(C)C)c1 + [H]	469.1
C-H	C[C](C)c1cccc(C(=O)NCNC(C)=O)c1 + [H]	363.1
C-H	[CH2]C(C)c1cccc(C(=O)NCNC(C)=O)c1 + [H]	424.5
C-H	CC(=O)NCNC(=O)c1[c]c(C(C)C)ccc1 + [H]	462.3

### CC(=O)NCNC(=O)c1cccc(C(N)=O)c1

bond	radicals formed	bond dissociation enthalpy (kJ/mol)
C-C	[CH3] + NC(=O)c1cccc(C(=O)NCN[C]=O)c1	375.7
C-N	C[C]=O + [NH]CNC(=O)c1cccc(C(N)=O)c1	413.7
C-N	CC([NH])=O + [CH2]NC(=O)c1cccc(C(N)=O)c1	388.9
C-N	[CH2]NC(C)=O + [NH]C(=O)c1cccc(C(N)=O)c1	388.7
C-N	CC(=O)NC[NH] + NC(=O)c1cccc([C]=O)c1	416.1
C-C	CC(=O)NCN[C]=O + NC(=O)c1c[c]ccc1	429.7
C-C	CC(=O)NCNC(=O)c1c[c]ccc1 + N[C]=O	421.4
C-N	CC(=O)NCNC(=O)c1cccc([C]=O)c1 + [NH2]	412.4
N-H	CC(=O)[N]CNC(=O)c1cccc(C(N)=O)c1 + [H]	460.1
C-H	CC(=O)N[CH]NC(=O)c1cccc(C(N)=O)c1 + [H]	381.4
N-H	CC(=O)NC[N]C(=O)c1cccc(C(N)=O)c1 + [H]	456.8
C-H	CC(=O)NCNC(=O)c1[c]ccc(C(N)=O)c1 + [H]	465.5
C-H	CC(=O)NCNC(=O)c1c[c]cc(C(N)=O)c1 + [H]	473.5
C-H	CC(=O)NCNC(=O)c1cc[c]c(C(N)=O)c1 + [H]	464.9
N-H	CC(=O)NCNC(=O)c1cccc(C([NH])=O)c1 + [H]	465.9
C-H	CC(=O)NCNC(=O)c1[c]c(C(N)=O)ccc1 + [H]	470.8

### CC(=O)NCNC(=O)c1cccc(C)c1

bond	radicals formed	bond dissociation enthalpy (kJ/mol)
C-C	[CH3] + Cc1cccc(C(=O)NCN[C]=O)c1	374.3
C-N	C[C]=O + Cc1cccc(C(=O)NC[NH])c1	415.2
C-N	CC([NH])=O + [CH2]NC(=O)c1cccc(C)c1	391.4
C-N	[CH2]NC(C)=O + Cc1cccc(C([NH])=O)c1	388.2
C-N	CC(=O)NC[NH] + Cc1cccc([C]=O)c1	414.4
C-C	CC(=O)NCN[C]=O + Cc1c[c]ccc1	429.0
C-C	CC(=O)NCNC(=O)c1c[c]ccc1 + [CH3]	433.6
C-H	[CH2]C(=O)NCNC(=O)c1cccc(C)c1 + [H]	411.6
N-H	CC(=O)[N]CNC(=O)c1cccc(C)c1 + [H]	460.1
C-H	CC(=O)N[CH]NC(=O)c1cccc(C)c1 + [H]	381.9
N-H	CC(=O)NC[N]C(=O)c1cccc(C)c1 + [H]	457.3
C-H	CC(=O)NCNC(=O)c1[c]ccc(C)c1 + [H]	467.1
C-H	CC(=O)NCNC(=O)c1c[c]cc(C)c1 + [H]	471.8
C-H	CC(=O)NCNC(=O)c1cc[c]c(C)c1 + [H]	471.6
C-H	[CH2]c1cccc(C(=O)NCNC(C)=O)c1 + [H]	376.2
C-H	CC(=O)NCNC(=O)c1[c]c(C)ccc1 + [H]	465.1